Enthalpies of isomers, computed (gas phase, 298.15 K):

C7H10O5 (±2 kJ/mol):

isomer: relative enthalpy (kJ/mol)
COCCC(=O)OC(=O)CC=O: 146
CC(=O)O/C=C\OCOC(C)=O: 139
CC(=O)CC(=O)OCOC(C)=O: 43
O=CCC(CC(=O)O)CC(=O)O: 0

C6H13NO (±0.8 kJ/mol):

COC/C(C)=C\CN: 3
COC/C(C)=C/CN: 0

C5H6ClF3O2S (±0.9 kJ/mol):

FC(F)(F)O[C@@H]1CCS[C@H](Cl)O1: 6
FC(F)(F)O[C@@H]1CCS[C@@H](Cl)O1: 0

C14H22N5O3PS (±1.4 kJ/mol):

CO[C@@H]1CN(C(=O)Nc2ncnnc2P(C)C)C[C@H](C(C)=O)CS1: 15
CO[C@@H]1CN(C(=O)Nc2ncnnc2P(C)C)C[C@@H](C(C)=O)CS1: 0